Deprotonation enthalpies of COC(=O)Cc1cccc(P(=O)(OC)OC)c1 (computed, gas phase, 298.15 K, from a machine-learned potential, ±0.6 kcal/mol):

ion formed: atom | deprotonation enthalpy (kcal/mol)
- COC(=O)[CH-]c1cccc(P(=O)(OC)OC)c1: C | 346.6